## Geometry and vibrations of NC[C@H](Cc1ccco1)c1ccc(N)cc1, C13H16N2O (calculated, isolated molecules, Å, at the energy minimum)

32
C13H16N2O
H -1.81 2.98 -0.94
C -2.16 -1.96 0.20
H -1.06 -0.39 2.20
H -2.52 -1.48 -1.75
N 0.09 3.36 -2.76
H -0.26 4.20 -2.33
H 3.73 1.06 2.52
C 2.97 0.33 2.29
C -0.74 -1.40 0.31
H -0.56 -2.07 2.36
O 1.99 -1.57 1.64
N -2.61 -2.29 -1.15
H -0.05 -2.16 -0.07
C 0.74 1.10 -2.16
C -0.09 2.21 -1.99
H 1.56 1.15 -2.86
H -2.01 -3.00 -1.55
H 1.00 1.37 2.68
C -0.54 -0.15 -0.51
C 0.51 -0.06 -1.42
C -1.36 0.96 -0.36
H -2.87 -1.24 0.62
H 4.06 -1.50 1.62
C 3.18 -0.93 1.84
H -2.24 -2.85 0.81
C 1.00 -0.68 1.98
C 1.55 0.49 2.37
C -0.39 -1.15 1.79
C -1.15 2.13 -1.08
H 1.17 -0.90 -1.56
H 1.03 3.49 -3.09
H -2.19 0.93 0.34

Vibrational wavenumbers, cm⁻¹: 23, 27, 38, 67, 84, 133, 176, 187, 197, 268, 279, 313, 340, 365, 373, 415, 422, 494, 528, 567, 610, 639, 652, 661, 712, 732, 743, 747, 810, 830, 835, 848, 868, 873, 895, 899, 940, 950, 970, 972, 1026, 1032, 1048, 1069, 1091, 1100, 1121, 1144, 1163, 1177, 1189, 1200, 1232, 1245, 1276, 1300, 1305, 1325, 1352, 1361, 1385, 1389, 1406, 1425, 1472, 1475, 1500, 1553, 1560, 1633, 1647, 1657, 1666, 1675, 3028, 3032, 3038, 3078, 3090, 3162, 3165, 3179, 3182, 3256, 3267, 3291, 3491, 3564, 3574, 3665
Zero-point energy: 7.361 eV
Entropy at 298.15 K (vibrations below 60 cm^-1 counted as 60): 513.5 J/(mol K)
Rotational constants (GHz): 0.626, 0.432, 0.299